**Bond strengths (computed, isolated molecules, 298.15 K, some bonds left out, machine-learned potential, ±0.02 eV)**

CC(C)C(=O)CC=O:

bond: radicals formed; bond dissociation enthalpy (eV)
- C-H: [CH2]C(C)C(=O)CC=O + hydrogen atom ([H]); 4.416
- C-H: CC(C)C(=O)[CH]C=O + hydrogen atom ([H]); 3.899
- C-H: CC(C)C(=O)C[C]=O + hydrogen atom ([H]); 3.892
- C-H: C[C](C)C(=O)CC=O + hydrogen atom ([H]); 3.800
- C-C: isopropyl radical (C[CH]C) + O=[C]CC=O; 3.604
- C-C: methyl radical ([CH3]) + C[CH]C(=O)CC=O; 3.461
- C-C: [CH2]C(=O)C(C)C + formyl radical ([CH]=O); 3.324
- C-C: CC(C)[C]=O + [CH2]C=O; 3.264

CCC(=O)CC(=O)C(F)F:

- C-F: CCC(=O)CC(=O)[CH]F + fluorine atom ([F]); 4.682
- C-H: [CH2]CC(=O)CC(=O)C(F)F + hydrogen atom ([H]); 4.424
- C-H: CCC(=O)CC(=O)[C](F)F + hydrogen atom ([H]); 4.069
- C-H: CCC(=O)[CH]C(=O)C(F)F + hydrogen atom ([H]); 3.981
- C-H: C[CH]C(=O)CC(=O)C(F)F + hydrogen atom ([H]); 3.955
- C-C: ethyl radical ([CH2]C) + O=[C]CC(=O)C(F)F; 3.724
- C-C: methyl radical ([CH3]) + [CH2]C(=O)CC(=O)C(F)F; 3.683
- C-C: CCC(=O)C[C]=O + F[CH]F; 3.570
- C-C: [CH2]C(=O)CC + O=[C]C(F)F; 3.482
- C-C: CC[C]=O + [CH2]C(=O)C(F)F; 3.287

CCC(=O)CC(=O)OC(C)=O:

- C-H: [CH2]CC(=O)CC(=O)OC(C)=O + hydrogen atom ([H]); 4.432
- C-H: [CH2]C(=O)OC(=O)CC(=O)CC + hydrogen atom ([H]); 4.239
- C-H: CCC(=O)[CH]C(=O)OC(C)=O + hydrogen atom ([H]); 4.016
- C-C: CCC(=O)CC(=O)O[C]=O + methyl radical ([CH3]); 4.008
- C-H: C[CH]C(=O)CC(=O)OC(C)=O + hydrogen atom ([H]); 4.007
- C-O: CCC(=O)CC([O])=O + acetyl radical (C[C]=O); 3.974
- C-O: CCC(=O)C[C]=O + CC([O])=O; 3.910
- C-C: ethyl radical ([CH2]C) + CC(=O)OC(=O)C[C]=O; 3.687
- C-C: methyl radical ([CH3]) + [CH2]C(=O)CC(=O)OC(C)=O; 3.668
- C-C: [CH2]C(=O)CC + CC(=O)O[C]=O; 3.614
- C-C: CC[C]=O + [CH2]C(=O)OC(C)=O; 3.407

CCC(=O)CC(N)=O:

- N-H: CCC(=O)CC([NH])=O + hydrogen atom ([H]); 4.954
- C-H: [CH2]CC(=O)CC(N)=O + hydrogen atom ([H]); 4.416
- C-N: CCC(=O)C[C]=O + amino radical ([NH2]); 4.390
- C-H: CCC(=O)[CH]C(N)=O + hydrogen atom ([H]); 3.957
- C-H: C[CH]C(=O)CC(N)=O + hydrogen atom ([H]); 3.940
- C-C: ethyl radical ([CH2]C) + NC(=O)C[C]=O; 3.713
- C-C: methyl radical ([CH3]) + [CH2]C(=O)CC(N)=O; 3.670
- C-C: [CH2]C(=O)CC + N[C]=O; 3.590
- C-C: CC[C]=O + [CH2]C(N)=O; 3.538

CN(C)C(=O)CC(=O)CCl:

- C-H: CN(C)C(=O)[CH]C(=O)CCl + hydrogen atom ([H]); 4.019
- C-H: [CH2]N(C)C(=O)CC(=O)CCl + hydrogen atom ([H]); 4.007
- C-N: C[N]C + O=[C]CC(=O)CCl; 4.001
- C-H: CN(C)C(=O)CC(=O)[CH]Cl + hydrogen atom ([H]); 3.905
- C-N: methyl radical ([CH3]) + C[N]C(=O)CC(=O)CCl; 3.862
- C-C: [CH2]C(=O)N(C)C + O=[C]CCl; 3.532
- C-C: CN(C)C(=O)C[C]=O + [CH2]Cl; 3.530
- C-C: CN(C)[C]=O + [CH2]C(=O)CCl; 3.431
- C-Cl: [CH2]C(=O)CC(=O)N(C)C + chlorine atom ([Cl]); 3.290

CN(C)C(=O)CC(N)=O:

- N-H: CN(C)C(=O)CC([NH])=O + hydrogen atom ([H]); 4.963
- C-N: CN(C)C(=O)C[C]=O + amino radical ([NH2]); 4.414
- C-H: CN(C)C(=O)[CH]C(N)=O + hydrogen atom ([H]); 4.038
- C-N: C[N]C + NC(=O)C[C]=O; 4.033
- C-H: [CH2]N(C)C(=O)CC(N)=O + hydrogen atom ([H]); 4.020
- C-N: methyl radical ([CH3]) + C[N]C(=O)CC(N)=O; 3.894
- C-C: [CH2]C(=O)N(C)C + N[C]=O; 3.742
- C-C: CN(C)[C]=O + [CH2]C(N)=O; 3.631

COC(=O)C(=O)CC(=O)CCO:

- O-H: COC(=O)C(=O)CC(=O)CC[O] + hydrogen atom ([H]); 4.689
- C-H: [CH2]OC(=O)C(=O)CC(=O)CCO + hydrogen atom ([H]); 4.359
- C-O: methoxy radical (C[O]) + O=[C]C(=O)CC(=O)CCO; 4.353
- C-O: [CH2]CC(=O)CC(=O)C(=O)OC + hydroxyl radical ([OH]); 4.194
- C-H: COC(=O)C(=O)CC(=O)C[CH]O + hydrogen atom ([H]); 4.179
- C-H: COC(=O)C(=O)CC(=O)[CH]CO + hydrogen atom ([H]); 4.110
- C-H: COC(=O)C(=O)[CH]C(=O)CCO + hydrogen atom ([H]); 4.071
- C-C: COC(=O)C(=O)C[C]=O + [CH2]CO; 3.832
- C-C: [CH2]C(=O)CC(=O)C(=O)OC + [CH2]O; 3.646
- C-C: CO[C]=O + O=[C]CC(=O)CCO; 3.543
- C-C: COC(=O)[C]=O + [CH2]C(=O)CCO; 3.436
- C-C: [CH2]C(=O)C(=O)OC + O=[C]CCO; 3.369